Enthalpies of homolysis, calculated (isolated molecules, 298.15 K, ±1.9 kJ/mol)

NCC(N)CF:

bond: radicals formed, enthalpy of homolysis (kJ/mol)
- C-N: [NH2] + [CH2]C(N)CF, 362
- C-C: [CH2]N + N[CH]CF, 315
- C-N: NC[CH]CF + [NH2], 369
- C-C: N[CH]CN + [CH2]F, 354
- C-F: [CH2]C(N)CN + [F], 474
- N-H: [NH]CC(N)CF + [H], 418
- C-H: N[CH]C(N)CF + [H], 385
- C-H: NC[C](N)CF + [H], 376
- N-H: [NH]C(CN)CF + [H], 422
- C-H: NCC(N)[CH]F + [H], 421

OCC=Cc1cccs1:

- C-O: [OH] + [CH2]C=Cc1cccs1, 307
- C-C: [CH2]O + [CH]=Cc1cccs1, 412
- C-C: [CH]=CCO + [c]1cccs1, 514
- O-H: [O]CC=Cc1cccs1 + [H], 440
- C-H: O[CH]C=Cc1cccs1 + [H], 314
- C-H: OC[C]=Cc1cccs1 + [H], 461
- C-H: OCC=[C]c1cccs1 + [H], 430
- C-H: OCC=Cc1[c]ccs1 + [H], 484
- C-H: OCC=Cc1c[c]cs1 + [H], 484
- C-H: OCC=Cc1cc[c]s1 + [H], 492